## Computed bond dissociation enthalpy by substituent (isolated molecules, 298.15 K, from a machine-learned potential, ±0.6 kcal/mol)

substituent      molecule            product                     bond dissociation enthalpy (kcal/mol)
tert-butyl       CC(C)(C)c1ccc[nH]1  CC(C)(C)c1[c]cc[nH]1 + [H]  118.8
ethynyl          C#Cc1ccc[nH]1       C#Cc1[c]cc[nH]1 + [H]       120.1
trifluoromethyl  FC(F)(F)c1ccc[nH]1  FC(F)(F)c1[c]cc[nH]1 + [H]  120.3
chloro           Clc1ccc[nH]1        Clc1[c]cc[nH]1 + [H]        120.7
acetoxy          CC(=O)Oc1ccc[nH]1   CC(=O)Oc1[c]cc[nH]1 + [H]   120.7

substituent  molecule                       product                                 bond dissociation enthalpy (kcal/mol)
vinyl        C=CCOC(=O)c1cccc(-c2ccccc2)c1  C=C[CH]OC(=O)c1cccc(-c2ccccc2)c1 + [H]  83.0
ethynyl      C#CCOC(=O)c1cccc(-c2ccccc2)c1  C#C[CH]OC(=O)c1cccc(-c2ccccc2)c1 + [H]  87.3
mercapto     O=C(OCS)c1cccc(-c2ccccc2)c1    O=C(O[CH]S)c1cccc(-c2ccccc2)c1 + [H]    96.6
methoxy      COCOC(=O)c1cccc(-c2ccccc2)c1   CO[CH]OC(=O)c1cccc(-c2ccccc2)c1 + [H]   97.9
hydroxy      O=C(OCO)c1cccc(-c2ccccc2)c1    O=C(O[CH]O)c1cccc(-c2ccccc2)c1 + [H]    97.9